Calculated proton affinities of C=CCOC(=O)C(C)N (isolated molecules, 298.15 K, from a machine-learned potential, ±0.02 eV)

ion formed,atom,proton affinity (eV)
C=CCOC(=O)C(C)[NH3+],N,9.572
C=CCOC(=[OH+])C(C)N,O,9.239